Bond dissociation enthalpies, computed (gas phase, 298.15 K, from a machine-learned potential, ±2 kJ/mol)

COC(=O)c1ccc(S(C)(=O)=O)nc1

| bond | radicals formed | bond dissociation enthalpy (kJ/mol) |
| --- | --- | --- |
| C-H | COC(=O)c1c[c]c(S(C)(=O)=O)nc1 + [H] | 486.0 |
| C-H | COC(=O)c1[c]cc(S(C)(=O)=O)nc1 + [H] | 476.0 |
| C-H | COC(=O)c1[c]nc(S(C)(=O)=O)cc1 + [H] | 458.3 |
| C-C | CO[C]=O + CS(=O)(=O)c1cc[c]cn1 | 449.9 |
| C-H | [CH2]S(=O)(=O)c1ccc(C(=O)OC)cn1 + [H] | 438.3 |
| C-O | C[O] + CS(=O)(=O)c1ccc([C]=O)cn1 | 426.6 |
| C-H | [CH2]OC(=O)c1ccc(S(C)(=O)=O)nc1 + [H] | 417.1 |
| C-O | [CH3] + CS(=O)(=O)c1ccc(C([O])=O)cn1 | 376.0 |
| C-S | COC(=O)c1cc[c]nc1 + C[S](=O)=O | 317.8 |
| C-S | COC(=O)c1ccc([S](=O)=O)nc1 + [CH3] | 306.5 |

CN(C)C1CN1c1ccc(C(F)(F)F)cc1

| bond | radicals formed | bond dissociation enthalpy (kJ/mol) |
| --- | --- | --- |
| C-F | CN(C)C1CN1c1ccc([C](F)F)cc1 + [F] | 500.9 |
| C-H | CN(C)C1CN1c1[c]cc(C(F)(F)F)cc1 + [H] | 477.8 |
| C-H | CN(C)C1CN1c1c[c]c(C(F)(F)F)cc1 + [H] | 476.7 |
| C-C | CN(C)C1CN1c1cc[c]cc1 + F[C](F)F | 468.4 |
| C-H | CN(C)C1[CH]N1c1ccc(C(F)(F)F)cc1 + [H] | 428.8 |
| C-H | CN(C)[C]1CN1c1ccc(C(F)(F)F)cc1 + [H] | 413.2 |
| C-N | CN(C)C1C[N]1 + FC(F)(F)c1cc[c]cc1 | 410.0 |
| C-H | [CH2]N(C)C1CN1c1ccc(C(F)(F)F)cc1 + [H] | 392.1 |
| C-N | C[N]C + FC(F)(F)c1ccc(N2[CH]C2)cc1 | 371.0 |
| C-N | [CH3] + C[N]C1CN1c1ccc(C(F)(F)F)cc1 | 329.1 |

CC(=O)CC(C)(C)C(N)=O

| bond | radicals formed | bond dissociation enthalpy (kJ/mol) |
| --- | --- | --- |
| N-H | CC(=O)CC(C)(C)C([NH])=O + [H] | 465.9 |
| C-H | [CH2]C(C)(CC(C)=O)C(N)=O + [H] | 428.1 |
| C-N | CC(=O)CC(C)(C)[C]=O + [NH2] | 414.2 |
| C-H | [CH2]C(=O)CC(C)(C)C(N)=O + [H] | 404.0 |
| C-H | CC(=O)[CH]C(C)(C)C(N)=O + [H] | 384.8 |
| C-C | [CH3] + CC(C)(C[C]=O)C(N)=O | 356.8 |
| C-C | C[C](C)CC(C)=O + N[C]=O | 353.9 |
| C-C | C[C]=O + [CH2]C(C)(C)C(N)=O | 352.9 |
| C-C | C[C](CC(C)=O)C(N)=O + [CH3] | 337.6 |
| C-C | [CH2]C(C)=O + C[C](C)C(N)=O | 319.2 |

CC1NC(=O)C1c1ccc(F)cc1

| bond | radicals formed | bond dissociation enthalpy (kJ/mol) |
| --- | --- | --- |
| C-F | CC1NC(=O)C1c1cc[c]cc1 + [F] | 529.8 |
| C-H | CC1NC(=O)C1c1c[c]c(F)cc1 + [H] | 482.0 |
| C-H | CC1NC(=O)C1c1[c]cc(F)cc1 + [H] | 472.0 |
| N-H | CC1[N]C(=O)C1c1ccc(F)cc1 + [H] | 454.5 |
| C-C | CC1[CH]C(=O)N1 + Fc1cc[c]cc1 | 437.4 |
| C-H | [CH2]C1NC(=O)C1c1ccc(F)cc1 + [H] | 423.0 |
| C-H | C[C]1NC(=O)C1c1ccc(F)cc1 + [H] | 405.3 |
| C-C | [CH3] + O=C1N[CH]C1c1ccc(F)cc1 | 377.4 |
| C-H | CC1NC(=O)[C]1c1ccc(F)cc1 + [H] | 361.5 |

Nc1ccc(F)cc1NO

| bond | radicals formed | bond dissociation enthalpy (kJ/mol) |
| --- | --- | --- |
| C-F | Nc1cc[c]cc1NO + [F] | 529.0 |
| C-H | Nc1ccc(F)[c]c1NO + [H] | 489.1 |
| C-H | Nc1c[c]c(F)cc1NO + [H] | 484.3 |
| C-H | Nc1[c]cc(F)cc1NO + [H] | 474.8 |
| C-N | [NH2] + ONc1[c]ccc(F)c1 | 440.3 |
| C-N | Nc1[c]cc(F)cc1 + [NH]O | 360.4 |
| N-H | [NH]c1ccc(F)cc1NO + [H] | 358.0 |
| N-H | Nc1ccc(F)cc1[N]O + [H] | 301.1 |
| O-H | Nc1ccc(F)cc1N[O] + [H] | 299.6 |
| N-O | [NH]c1cc(F)ccc1N + [OH] | 184.8 |

C=CC(OC(=O)C[N+](=O)[O-])c1ccc(F)cc1

| bond | radicals formed | bond dissociation enthalpy (kJ/mol) |
| --- | --- | --- |
| C-F | C=CC(OC(=O)C[N+](=O)[O-])c1cc[c]cc1 + [F] | 529.9 |
| C-H | C=CC(OC(=O)C[N+](=O)[O-])c1c[c]c(F)cc1 + [H] | 483.2 |
| C-H | C=CC(OC(=O)C[N+](=O)[O-])c1[c]cc(F)cc1 + [H] | 476.2 |
| C-H | [CH]=CC(OC(=O)C[N+](=O)[O-])c1ccc(F)cc1 + [H] | 468.9 |
| C-H | C=[C]C(OC(=O)C[N+](=O)[O-])c1ccc(F)cc1 + [H] | 461.1 |
| C-O | C=CC([O])c1ccc(F)cc1 + O=[C]C[N+](=O)[O-] | 427.5 |
| C-H | C=CC(OC(=O)[CH][N+](=O)[O-])c1ccc(F)cc1 + [H] | 416.1 |
| C-C | [CH]=C + O=C(C[N+](=O)[O-])O[CH]c1ccc(F)cc1 | 373.4 |
| C-C | C=C[CH]OC(=O)C[N+](=O)[O-] + Fc1cc[c]cc1 | 373.0 |
| C-C | C=CC(O[C]=O)c1ccc(F)cc1 + [CH2][N+](=O)[O-] | 371.6 |
| C-H | C=C[C](OC(=O)C[N+](=O)[O-])c1ccc(F)cc1 + [H] | 337.0 |
| C-O | C=C[CH]c1ccc(F)cc1 + [O]C(=O)C[N+](=O)[O-] | 301.8 |
| C-N | [CH2]C(=O)OC(C=C)c1ccc(F)cc1 + O=[N+][O-] | 220.2 |

C#CCCOCc1ccc(N)cc1

| bond | radicals formed | bond dissociation enthalpy (kJ/mol) |
| --- | --- | --- |
| C-H | [C]#CCCOCc1ccc(N)cc1 + [H] | 557.5 |
| C-C | [C]#C + [CH2]COCc1ccc(N)cc1 | 526.6 |
| C-H | C#CCCOCc1c[c]c(N)cc1 + [H] | 473.1 |
| C-H | C#CCCOCc1[c]cc(N)cc1 + [H] | 472.6 |
| C-N | C#CCCOCc1cc[c]cc1 + [NH2] | 436.5 |
| C-C | C#CCCO[CH2] + Nc1cc[c]cc1 | 420.5 |
| C-H | C#CC[CH]OCc1ccc(N)cc1 + [H] | 402.2 |
| N-H | C#CCCOCc1ccc([NH])cc1 + [H] | 379.9 |
| C-H | C#C[CH]COCc1ccc(N)cc1 + [H] | 375.1 |
| C-O | C#CC[CH2] + Nc1ccc(C[O])cc1 | 364.4 |
| C-H | C#CCCO[CH]c1ccc(N)cc1 + [H] | 355.6 |
| C-C | C#C[CH2] + [CH2]OCc1ccc(N)cc1 | 318.8 |
| C-O | C#CCC[O] + [CH2]c1ccc(N)cc1 | 303.5 |

OCCCc1ccccc1

| bond | radicals formed | bond dissociation enthalpy (kJ/mol) |
| --- | --- | --- |
| C-H | OCCCc1cc[c]cc1 + [H] | 470.9 |
| C-H | OCCCc1[c]cccc1 + [H] | 469.2 |
| C-H | OCCCc1c[c]ccc1 + [H] | 469.0 |
| O-H | [O]CCCc1ccccc1 + [H] | 437.6 |
| C-C | [CH2]CCO + [c]1ccccc1 | 431.5 |
| C-H | OC[CH]Cc1ccccc1 + [H] | 416.3 |
| C-H | O[CH]CCc1ccccc1 + [H] | 395.3 |
| C-O | [OH] + [CH2]CCc1ccccc1 | 395.3 |
| C-H | OCC[CH]c1ccccc1 + [H] | 368.4 |
| C-C | [CH2]O + [CH2]Cc1ccccc1 | 364.9 |
| C-C | [CH2]CO + [CH2]c1ccccc1 | 325.6 |